**Conformers (calculated, gas phase, atoms numbered as in the SMILES, hydrogens last, ±0.1 kcal/mol)**

Cc1ccc(/C(=C/C(F)(F)F)C2CC2)cc1

conformer	shape	ΔE (kcal/mol)
1	C4-C5-C6-C7 -144°; C6-C7-C8-F9 -40°; C5-C6-C12-C13 115°	0.00
2	C4-C5-C6-C7 -35°; C6-C7-C8-F9 -81°; C5-C6-C12-C13 -44°	0.00
3	C4-C5-C6-C7 -146°; C6-C7-C8-F9 -87°; C5-C6-C12-C13 -80°	1.07

Cc1ccc(/C(=C\C(F)(F)F)C2CC2)cc1

conformer	shape	ΔE (kcal/mol)
1	C4-C5-C6-C7 -131°; C6-C7-C8-F9 -91°; C5-C6-C12-C13 -96°	0.00
2	C4-C5-C6-C7 -122°; C6-C7-C8-F9 157°; C5-C6-C12-C13 86°	0.76
3	C4-C5-C6-C7 -61°; C6-C7-C8-F9 -36°; C5-C6-C12-C13 -86°	0.77

CC(=O)Oc1cnc([N+](=O)[O-])nc1

conformer	shape	ΔE (kcal/mol)
1	C1-C2-O4-C5 180°; C2-O4-C5-C6 -52°; N7-C8-N9-O10 -46°	0.00
2	C1-C2-O4-C5 180°; C2-O4-C5-C6 53°; N7-C8-N9-O10 1°	0.53
3	C1-C2-O4-C5 1°; C2-O4-C5-C6 -93°; N7-C8-N9-O10 180°	6.39

CC(=O)Nc1nc2ccc(Br)cc2[nH]1

conformer	shape	ΔE (kcal/mol)
1	C1-C2-N4-C5 180°; C2-N4-C5-N6 -180°; hydrogen bond N14-H···O3 2.03 Å	0.00
2	C1-C2-N4-C5 0°; C2-N4-C5-N6 0°	7.50